## Geometry and vibrations of C[Si](C)(C)/C=C\B(O)O, C5H13BO2Si, computed (isolated molecules, Å, at the energy minimum)

Frequencies (harmonic, cm-1): 24, 84, 112, 137, 139, 153, 157, 174, 205, 212, 218, 294, 314, 428, 517, 550, 570, 600, 604, 674, 681, 702, 707, 748, 768, 790, 808, 869, 870, 881, 1013, 1037, 1041, 1200, 1281, 1283, 1292, 1317, 1423, 1428, 1456, 1463, 1465, 1470, 1474, 1483, 1621, 3024, 3031, 3031, 3061, 3087, 3106, 3107, 3107, 3110, 3139, 3142, 3853, 3894
Zero-point energy: 112.1 kcal/mol
Entropy at 298.15 K (vibrations below 60 cm^-1 counted as 60): 464.4 J/(mol K)
Rotational constants (GHz): 2.348, 0.759, 0.702

22
C[Si](C)(C)/C=C\B(O)O
C 1.0732 2.5096 -0.5184
C 1.9638 -0.1730 0.5901
H -1.4938 1.7645 1.3068
Si 0.4787 0.8545 0.1215
H -0.4688 0.7189 -2.2155
O -1.9458 -3.3585 -0.6110
B -1.2587 -2.2008 -0.3619
H 0.2363 3.1455 -0.8115
H -1.5650 -1.2931 -2.4093
H -0.0928 1.6714 2.3731
H -1.0095 0.2081 1.9911
H 1.6432 3.0421 0.2444
H -2.3006 -3.4030 -1.4983
C -0.4557 0.0888 -1.3249
H 1.6634 -1.1597 0.9367
H 2.5259 0.3167 1.3875
C -0.6390 1.1474 1.5863
H 2.6340 -0.2954 -0.2618
H -0.8941 -2.8226 1.4292
C -1.0999 -1.0903 -1.4441
H 1.7195 2.3863 -1.3890
O -0.7141 -2.0572 0.8789